**Electron affinities of radicals, computed (isolated molecules, 298.15 K, ±2 kJ/mol)**

{"radical": "COC[CH]C(=O)SCC1CC1", "anion": "COC[CH-]C(=O)SCC1CC1", "electron_affinity_kj_per_mol": 232}
{"radical": "C=CC[N]C(=O)CC(=O)OC", "anion": "C=CC[N-]C(=O)CC(=O)OC", "electron_affinity_kj_per_mol": 291}
{"radical": "C=CCNC(=O)[CH]C(=O)OC", "anion": "C=CCNC(=O)[CH-]C(=O)OC", "electron_affinity_kj_per_mol": 262}
{"radical": "[CH2]C(=O)CC1=CCCC1C1CO1", "anion": "[CH2-]C(=O)CC1=CCCC1C1CO1", "electron_affinity_kj_per_mol": 210}
{"radical": "CC(=O)[CH]C1=CCCC1C1CO1", "anion": "CC(=O)[CH-]C1=CCCC1C1CO1", "electron_affinity_kj_per_mol": 161}
{"radical": "[CH2]C(=O)CC1CCC1P(C)C", "anion": "[CH2-]C(=O)CC1CCC1P(C)C", "electron_affinity_kj_per_mol": 206}
{"radical": "CC(=O)[CH]C1CCC1P(C)C", "anion": "CC(=O)[CH-]C1CCC1P(C)C", "electron_affinity_kj_per_mol": 191}
{"radical": "[CH2]S(=O)(=O)Oc1ncccc1C(N)=O", "anion": "[CH2-]S(=O)(=O)Oc1ncccc1C(N)=O", "electron_affinity_kj_per_mol": 300}
{"radical": "CS(=O)(=O)Oc1ncccc1C([NH])=O", "anion": "CS(=O)(=O)Oc1ncccc1C([NH-])=O", "electron_affinity_kj_per_mol": 351}
{"radical": "[NH]N1CCC(C(=O)O)CC1=O", "anion": "[NH-]N1CCC(C(=O)O)CC1=O", "electron_affinity_kj_per_mol": 100}
{"radical": "NN1CC[C](C(=O)O)CC1=O", "anion": "NN1CC[C-](C(=O)O)CC1=O", "electron_affinity_kj_per_mol": 193}
{"radical": "NN1CCC(C([O])=O)CC1=O", "anion": "NN1CCC(C(=O)[O-])CC1=O", "electron_affinity_kj_per_mol": 371}
{"radical": "NN1CCC(C(=O)O)[CH]C1=O", "anion": "NN1CCC(C(=O)O)[CH-]C1=O", "electron_affinity_kj_per_mol": 183}
{"radical": "O=[N+]([O-])c1cccc(S(=O)(=O)[N]CC2CC2)c1", "anion": "O=[N+]([O-])c1cccc(S(=O)(=O)[N-]CC2CC2)c1", "electron_affinity_kj_per_mol": 342}